# Calculated enthalpies of homolysis (isolated molecules, 298.15 K, from a machine-learned potential, ±0.4 kcal/mol)

## CS(=O)C=[N+]=[N-]

bond: radicals formed | enthalpy of homolysis (kcal/mol)
- C-H: [CH2]S(=O)C=[N+]=[N-] + hydrogen atom, [H] | 101.6
- C-H: CS(=O)[C]=[N+]=[N-] + hydrogen atom, [H] | 94.0
- C-S: methyl radical, [CH3] + [N-]=[N+]=C[S]=O | 52.6
- C-S: C[S]=O + [CH]=[N+]=[N-] | 49.7

## C[Si](C)(C)C=[N+]=[N-]

- C-H: [CH2][Si](C)(C)C=[N+]=[N-] + hydrogen atom, [H] | 100.9
- C-Si: C[Si](C)C + [CH]=[N+]=[N-] | 95.3
- C-H: C[Si](C)(C)[C]=[N+]=[N-] + hydrogen atom, [H] | 94.9
- C-Si: methyl radical, [CH3] + C[Si](C)C=[N+]=[N-] | 90.3

## Cc1ccc(C=[N+]=[N-])cc1

- C-H: Cc1c[c]c(C=[N+]=[N-])cc1 + hydrogen atom, [H] | 112.9
- C-H: Cc1[c]cc(C=[N+]=[N-])cc1 + hydrogen atom, [H] | 112.5
- C-C: Cc1cc[c]cc1 + [CH]=[N+]=[N-] | 104.1
- C-C: methyl radical, [CH3] + [N-]=[N+]=Cc1cc[c]cc1 | 103.7
- C-H: Cc1ccc([C]=[N+]=[N-])cc1 + hydrogen atom, [H] | 93.2
- C-H: [CH2]c1ccc(C=[N+]=[N-])cc1 + hydrogen atom, [H] | 87.6

## N#CC=[N+]=[N-]

- C-C: [C]#N + [CH]=[N+]=[N-] | 116.5
- C-H: N#C[C]=[N+]=[N-] + hydrogen atom, [H] | 98.1

## N#CCC=[N+]=[N-]

- C-C: [C]#N + [CH2]C=[N+]=[N-] | 99.6
- C-H: N#CC[C]=[N+]=[N-] + hydrogen atom, [H] | 96.8
- C-C: [CH2]C#N + [CH]=[N+]=[N-] | 76.6
- C-H: N#C[CH]C=[N+]=[N-] + hydrogen atom, [H] | 75.7

## N#Cc1ccc(C=[N+]=[N-])cc1

- C-C: [C]#N + [N-]=[N+]=Cc1cc[c]cc1 | 134.9
- C-H: N#Cc1[c]cc(C=[N+]=[N-])cc1 + hydrogen atom, [H] | 114.4
- C-H: N#Cc1c[c]c(C=[N+]=[N-])cc1 + hydrogen atom, [H] | 113.8
- C-C: N#Cc1cc[c]cc1 + [CH]=[N+]=[N-] | 105.0
- C-H: N#Cc1ccc([C]=[N+]=[N-])cc1 + hydrogen atom, [H] | 95.8

## [N-]=[N+]=CB(O)O

- B-O: [N-]=[N+]=C[B]O + hydroxyl radical, [OH] | 143.8
- O-H: [N-]=[N+]=CB([O])O + hydrogen atom, [H] | 114.6
- C-B: [CH]=[N+]=[N-] + O[B]O | 109.4
- C-H: [N-]=[N+]=[C]B(O)O + hydrogen atom, [H] | 102.0

## [N-]=[N+]=CBr

- C-H: [N-]=[N+]=[C]Br + hydrogen atom, [H] | 92.1
- C-Br: [CH]=[N+]=[N-] + bromine atom, [Br] | 60.0